Computed geometry (isolated molecules, Å, at the energy minimum)

CC(C)N1C[C@H](C(N)=O)CC1=O, C8H14N2O2:

Rotational constants (GHz): 1.603, 0.558, 0.495

26
C8H14N2O2
C 2.462 0.705 1.418
C 1.790 1.126 0.120
C 2.535 0.602 -1.101
N 0.396 0.710 0.097
C -0.019 -0.680 0.083
C -1.543 -0.589 0.230
C -2.246 -1.745 -0.451
N -3.204 -2.363 0.286
O -1.976 -2.084 -1.587
C -1.873 0.757 -0.422
C -0.602 1.571 -0.254
O -0.486 2.768 -0.425
H 2.519 -0.381 1.501
H 3.479 1.091 1.452
H 1.917 1.091 2.278
H 1.747 2.214 0.072
H 2.042 0.920 -2.018
H 3.556 0.981 -1.108
H 2.584 -0.488 -1.093
H 0.437 -1.234 0.903
H 0.234 -1.171 -0.860
H -1.798 -0.550 1.290
H -3.735 -3.099 -0.141
H -3.443 -2.054 1.207
H -2.046 0.632 -1.492
H -2.725 1.271 0.013

N#C[C@H]1[C@H](F)c2conc2[C@@H](F)[C@]1(O)S(N)(=O)=O, C8H7F2N3O4S:

Rotational constants (GHz): 0.638, 0.356, 0.260

25
C8H7F2N3O4S
N -1.613 -1.683 2.577
C -1.239 -1.250 1.572
C -0.755 -0.698 0.305
C -1.811 0.268 -0.255
F -2.974 -0.444 -0.474
C -1.294 0.821 -1.528
C -1.885 1.314 -2.642
O -0.950 1.634 -3.548
N 0.306 1.346 -3.038
C 0.085 0.867 -1.842
C 1.181 0.420 -0.931
F 2.044 1.476 -0.714
C 0.611 0.002 0.454
O 0.444 1.118 1.273
S 1.854 -1.140 1.192
N 1.537 -1.287 2.765
O 3.096 -0.453 1.086
O 1.617 -2.401 0.569
H -0.643 -1.528 -0.396
H -2.035 1.041 0.478
H -2.907 1.477 -2.933
H 1.755 -0.394 -1.372
H 1.189 1.710 1.108
H 1.709 -0.449 3.299
H 0.678 -1.766 2.997

N#C[C@H]1[C@@H](F)c2conc2[C@H](F)[C@]1(O)S(N)(=O)=O, C8H7F2N3O4S:

Rotational constants (GHz): 0.689, 0.354, 0.275

25
C8H7F2N3O4S
N 1.418 -3.015 0.714
C 0.679 -2.178 0.416
C -0.218 -1.085 0.036
C -1.228 -0.839 1.176
F -0.560 -0.842 2.390
C -1.917 0.461 0.976
C -2.960 1.054 1.606
O -3.158 2.282 1.108
N -2.224 2.530 0.108
C -1.502 1.445 0.047
C -0.401 1.236 -0.932
F -0.933 0.722 -2.101
C 0.566 0.199 -0.347
O 1.179 0.827 0.728
S 1.818 -0.184 -1.639
N 3.068 -0.676 -0.701
O 2.203 1.055 -2.227
O 1.327 -1.282 -2.402
H -0.767 -1.400 -0.853
H -1.927 -1.674 1.208
H -3.619 0.757 2.402
H 0.138 2.151 -1.163
H 1.916 0.277 1.022
H 3.906 -0.142 -0.881
H 3.194 -1.679 -0.694

N#C[C@H]1[C@@H](F)c2conc2[C@H](F)[C@@]1(O)S(N)(=O)=O, C8H7F2N3O4S:

Rotational constants (GHz): 0.595, 0.383, 0.353

25
C8H7F2N3O4S
N -3.258 -1.517 -0.034
C -2.395 -0.758 0.082
C -1.283 0.175 0.270
C -0.526 -0.153 1.563
F -0.235 -1.518 1.587
C 0.722 0.644 1.622
C 1.637 0.855 2.599
O 2.639 1.608 2.132
N 2.399 1.921 0.798
C 1.266 1.341 0.516
C 0.592 1.460 -0.808
F -0.144 2.632 -0.819
C -0.415 0.302 -1.003
O -1.311 0.568 -2.034
S 0.563 -1.178 -1.500
N -0.321 -2.499 -1.249
O 0.677 -1.003 -2.915
O 1.708 -1.246 -0.660
H -1.717 1.172 0.393
H -1.179 0.026 2.415
H 1.722 0.537 3.623
H 1.307 1.502 -1.629
H -0.846 0.425 -2.870
H -1.163 -2.560 -1.804
H -0.441 -2.733 -0.273

N#Cc1[nH]nc(OC(F)(F)F)c1C(C(=O)O)=C(O)O, C8H4F3N3O5:

Rotational constants (GHz): 0.480, 0.343, 0.263

23
C8H4F3N3O5
N 3.031 0.026 -2.714
C 1.935 0.128 -2.352
C 0.594 0.253 -1.909
N -0.397 0.725 -2.706
N -1.583 0.751 -2.096
C -1.326 0.296 -0.883
O -2.344 0.144 0.020
C -2.580 1.211 0.825
F -2.918 2.296 0.143
F -1.514 1.522 1.563
F -3.570 0.883 1.629
C 0.026 -0.049 -0.683
C 0.672 -0.589 0.511
C 0.230 -1.809 1.135
O 0.717 -2.286 2.162
O -0.773 -2.424 0.503
C 1.730 0.051 1.105
O 2.346 -0.375 2.178
O 2.204 1.181 0.606
H -0.321 1.038 -3.657
H -0.979 -3.213 1.021
H 1.870 -1.217 2.446
H 2.949 1.459 1.152